Enthalpies of isomers of C8H7F4NOS, calculated (gas phase, 298.15 K, ±3 kJ/mol)

| isomer | ΔH relative to the lowest isomer listed (kJ/mol) |
| --- | --- |
| Fc1cccc(C[C@@H](S)OC(F)(F)F)n1 | 0.0 |
| F[C@@H]1[C@H](SCc2cnco2)[C@H]1C(F)(F)F | 163.1 |